## Computed isomers of C11H11N3OS (gas phase, 298.15 K, machine-learned potential, ±1.1 kJ/mol)

isomer: ΔH relative to the lowest isomer listed (kJ/mol)
C[C@@H]1CCc2coc(/C=C/c3nnns3)c21: 0.0
C[C@@H]1CCc2coc(/C=C\c3nnns3)c21: 10.5